# Computed enthalpies of homolysis (gas phase, 298.15 K, machine-learned potential, ±2 kJ/mol)

## CC(=O)CC=CC(=O)CS

bond	radicals formed	enthalpy of homolysis (kJ/mol)
C-C	methyl radical ([CH3]) + O=[C]CC=CC(=O)CS	356.6
C-C	acetyl radical (C[C]=O) + [CH2]C=CC(=O)CS	274.3
C-C	[CH2]C(C)=O + [CH]=CC(=O)CS	399.0
C-C	[CH]=CCC(C)=O + O=[C]CS	404.8
C-C	CC(=O)CC=C[C]=O + [CH2]S	320.7
C-S	[CH2]C(=O)C=CCC(C)=O + sulfanyl radical ([SH])	285.9
C-H	[CH2]C(=O)CC=CC(=O)CS + hydrogen atom ([H])	403.2
C-H	CC(=O)[CH]C=CC(=O)CS + hydrogen atom ([H])	334.0
C-H	CC(=O)C[C]=CC(=O)CS + hydrogen atom ([H])	450.8
C-H	CC(=O)CC=[C]C(=O)CS + hydrogen atom ([H])	454.1
C-H	CC(=O)CC=CC(=O)[CH]S + hydrogen atom ([H])	338.8
S-H	CC(=O)CC=CC(=O)C[S] + hydrogen atom ([H])	366.2

## C#Cc1cccc(C=CC)c1

bond	radicals formed	enthalpy of homolysis (kJ/mol)
C-C	[C]#C + CC=Cc1c[c]ccc1	584.0
C-C	C#Cc1c[c]ccc1 + [CH]=CC	488.6
C-C	[CH]=Cc1cccc(C#C)c1 + methyl radical ([CH3])	425.3
C-H	[C]#Cc1cccc(C=CC)c1 + hydrogen atom ([H])	546.3
C-H	C#Cc1[c]ccc(C=CC)c1 + hydrogen atom ([H])	478.2
C-H	C#Cc1c[c]cc(C=CC)c1 + hydrogen atom ([H])	471.8
C-H	C#Cc1cc[c]c(C=CC)c1 + hydrogen atom ([H])	469.5
C-H	C#Cc1cccc([C]=CC)c1 + hydrogen atom ([H])	437.1
C-H	C#Cc1cccc(C=[C]C)c1 + hydrogen atom ([H])	450.8
C-H	C#Cc1cccc(C=C[CH2])c1 + hydrogen atom ([H])	347.0
C-H	C#Cc1[c]c(C=CC)ccc1 + hydrogen atom ([H])	473.6